Electron affinities of radicals, calculated (isolated molecules, 298.15 K, machine-learned potential, ±0.02 eV)

{"radical": "CC1C[C](N)C(=O)O1", "anion": "CC1C[C-](N)C(=O)O1", "electron_affinity_ev": 1.113}
{"radical": "CCCNC(=O)[C](N)Cl", "anion": "CCCNC(=O)[C-](N)Cl", "electron_affinity_ev": 1.236}
{"radical": "O=C(NC1CC2CCCC2[N]1)N1CCCc2ccccc21", "anion": "O=C(NC1CC2CCCC2[N-]1)N1CCCc2ccccc21", "electron_affinity_ev": 1.442}
{"radical": "CC1CC([NH])C(=O)O1", "anion": "CC1CC([NH-])C(=O)O1", "electron_affinity_ev": 1.489}
{"radical": "CC(C)(C)CNC(=O)[CH]S", "anion": "CC(C)(C)CNC(=O)[CH-]S", "electron_affinity_ev": 1.634}
{"radical": "C=Cc1cccc(NC(=O)[CH]C2CC2)c1", "anion": "C=Cc1cccc(NC(=O)[CH-]C2CC2)c1", "electron_affinity_ev": 1.764}
{"radical": "[CH2]S(=O)(=O)c1cccc2cc(C(N)=O)[nH]c12", "anion": "[CH2-]S(=O)(=O)c1cccc2cc(C(N)=O)[nH]c12", "electron_affinity_ev": 2.638}
{"radical": "CC(C)(C)CNC(=O)C[S]", "anion": "CC(C)(C)CNC(=O)C[S-]", "electron_affinity_ev": 2.671}
{"radical": "C=Cc1cccc([N]C(=O)CC2CC2)c1", "anion": "C=Cc1cccc([N-]C(=O)CC2CC2)c1", "electron_affinity_ev": 2.787}
{"radical": "O=C([N]C1CC2CCCC2N1)N1CCCc2ccccc21", "anion": "O=C([N-]C1CC2CCCC2N1)N1CCCc2ccccc21", "electron_affinity_ev": 2.793}
{"radical": "[NH]C(=O)c1ccco1", "anion": "[NH-]C(=O)c1ccco1", "electron_affinity_ev": 3.021}
{"radical": "CC(C)(C)C[N]C(=O)CS", "anion": "CC(C)(C)C[N-]C(=O)CS", "electron_affinity_ev": 3.065}
{"radical": "CCC[N]C(=O)C(N)Cl", "anion": "CCC[N-]C(=O)C(N)Cl", "electron_affinity_ev": 3.132}
{"radical": "[CH2]S(=O)(=O)c1nc([N+](=O)[O-])cs1", "anion": "[CH2-]S(=O)(=O)c1nc([N+](=O)[O-])cs1", "electron_affinity_ev": 3.171}
{"radical": "[NH]C(=S)NCl", "anion": "[NH-]C(=S)NCl", "electron_affinity_ev": 3.268}
{"radical": "CS(=O)(=O)c1cccc2c1[N]C(C(N)=O)=C2", "anion": "CS(=O)(=O)c1cccc2cc(C(N)=O)[n-]c12", "electron_affinity_ev": 3.523}
{"radical": "CS(=O)(=O)c1cccc2cc(C([NH])=O)[nH]c12", "anion": "CS(=O)(=O)c1cccc2cc(C([NH-])=O)[nH]c12", "electron_affinity_ev": 3.527}
{"radical": "N#CC1=Nc2ccc([N+](=O)[O-])cc2[N]1", "anion": "N#Cc1nc2ccc([N+](=O)[O-])cc2[n-]1", "electron_affinity_ev": 4.580}